# Bond dissociation enthalpies of Clc1cc[nH]c1 (computed, gas phase, 298.15 K, ±1.8 kJ/mol)

bond: radicals formed, bond dissociation enthalpy (kJ/mol)
- N-H: ClC1=C[N]C=C1 + hydrogen atom ([H]), 392.0
- C-Cl: chlorine atom ([Cl]) + [c]1cc[nH]c1, 423.9
- C-H: Clc1c[c][nH]c1 + hydrogen atom ([H]), 501.7
- C-H: Clc1[c]c[nH]c1 + hydrogen atom ([H]), 506.1
- C-H: Clc1[c][nH]cc1 + hydrogen atom ([H]), 508.7